## Conformers (computed, isolated molecules, atoms numbered as in the SMILES, hydrogens last, ±0.1 kcal/mol)

### Cc1cscc1S

conformer: shape | ΔE (kcal/mol)
1: C5-C6-S7-H13 -2° | 0.00
2: C5-C6-S7-H13 177° | 0.32

13
Cc1cscc1S conformer 1, 0.00 kcal/mol
C -0.6862 -1.6922 -0.1406
C -0.4452 -0.2186 -0.2212
C -1.2659 0.6861 -0.8322
S -0.6740 2.2870 -0.7302
C 0.7060 1.7792 0.1463
C 0.7005 0.4276 0.3452
S 1.9163 -0.5206 1.1926
H -0.7487 -2.0203 0.8977
H -1.6140 -1.9602 -0.6398
H 0.1284 -2.2458 -0.6093
H -2.1939 0.4818 -1.3397
H 1.4438 2.4940 0.4684
H 2.7328 0.5021 1.4627

13
Cc1cscc1S conformer 2, 0.32 kcal/mol
C 0.4279 -0.5822 1.4950
C -0.1997 0.1139 0.3302
C -1.2485 0.9852 0.4230
S -1.7276 1.6086 -1.0940
C -0.5196 0.7106 -1.9039
C 0.2194 -0.0403 -1.0318
S 1.5290 -1.0762 -1.5868
H 1.4818 -0.3166 1.5923
H -0.0728 -0.3068 2.4202
H 0.3656 -1.6661 1.3879
H -1.7620 1.2869 1.3207
H -0.4093 0.7778 -2.9730
H 1.9158 -1.4947 -0.3796

### C=CC[P@@](COC)c1c(C)cncc1O

1: C1-C2-C3-P4 105°; C2-C3-P4-C5 178°; C3-P4-C5-O6 41°; P4-C5-O6-C7 177°; C3-P4-C8-C9 124°; hydrogen bond O15-H···O6 1.68 Å | 0.00
2: C1-C2-C3-P4 98°; C2-C3-P4-C5 56°; C3-P4-C5-O6 40°; P4-C5-O6-C7 176°; C3-P4-C8-C9 126°; hydrogen bond O15-H···O6 1.68 Å | 0.53
3: C1-C2-C3-P4 -103°; C2-C3-P4-C5 -168°; C3-P4-C5-O6 42°; P4-C5-O6-C7 175°; C3-P4-C8-C9 125°; hydrogen bond O15-H···O6 1.69 Å | 0.69
4: C1-C2-C3-P4 114°; C2-C3-P4-C5 -62°; C3-P4-C5-O6 -177°; P4-C5-O6-C7 179°; C3-P4-C8-C9 65°; hydrogen bond O15-H···O6 1.72 Å | 3.19